## Bond dissociation enthalpies, calculated (isolated molecules, 298.15 K, ±0.5 kcal/mol)

### C=CC=C(C=O)CCl

| bond | radicals formed | bond dissociation enthalpy (kcal/mol) |
| --- | --- | --- |
| C-C | [CH]=C + [CH]=C(C=O)CCl | 117.9 |
| C-C | C=CC=[C]CCl + [CH]=O | 95.9 |
| C-C | C=CC=[C]C=O + [CH2]Cl | 101.4 |
| C-Cl | [CH2]C(C=O)=CC=C + [Cl] | 66.5 |
| C-H | [CH]=CC=C(C=O)CCl + [H] | 112.1 |
| C-H | C=[C]C=C(C=O)CCl + [H] | 96.6 |
| C-H | C=C[C]=C(C=O)CCl + [H] | 103.1 |
| C-H | C=CC=C([C]=O)CCl + [H] | 91.2 |
| C-H | C=CC=C([CH]Cl)C=O + [H] | 83.9 |

### C=CC=C(C=O)CF

| bond | radicals formed | bond dissociation enthalpy (kcal/mol) |
| --- | --- | --- |
| C-C | [CH]=C + [CH]=C(C=O)CF | 116.7 |
| C-C | C=CC=[C]CF + [CH]=O | 96.9 |
| C-C | C=CC=[C]C=O + [CH2]F | 103.6 |
| C-F | [CH2]C(C=O)=CC=C + [F] | 93.5 |
| C-H | [CH]=CC=C(C=O)CF + [H] | 111.9 |
| C-H | C=[C]C=C(C=O)CF + [H] | 97.3 |
| C-H | C=C[C]=C(C=O)CF + [H] | 102.1 |
| C-H | C=CC=C([C]=O)CF + [H] | 90.1 |
| C-H | C=CC=C([CH]F)C=O + [H] | 81.8 |

### C=CC=C(C=O)COC

| bond | radicals formed | bond dissociation enthalpy (kcal/mol) |
| --- | --- | --- |
| C-C | [CH]=C + [CH]=C(C=O)COC | 116.8 |
| C-C | C=CC=[C]COC + [CH]=O | 97.3 |
| C-C | C=CC=[C]C=O + [CH2]OC | 99.7 |
| C-O | [CH2]C(C=O)=CC=C + C[O] | 67.8 |
| C-O | C=CC=C(C=O)C[O] + [CH3] | 83.9 |
| C-H | [CH]=CC=C(C=O)COC + [H] | 111.9 |
| C-H | C=[C]C=C(C=O)COC + [H] | 97.4 |
| C-H | C=C[C]=C(C=O)COC + [H] | 102.4 |
| C-H | C=CC=C([C]=O)COC + [H] | 90.2 |
| C-H | C=CC=C([CH]OC)C=O + [H] | 77.0 |
| C-H | [CH2]OCC(C=O)=CC=C + [H] | 96.5 |